Calculated electron affinities of radicals (isolated molecules, 298.15 K, machine-learned potential, ±0.7 kcal/mol)

radical: anion | electron affinity (kcal/mol)
CN(C)C(C=NO)(Cc1c[nH]nn1)[N]OC(F)F: CN(C)C(C=NO)(Cc1c[nH]nn1)[N-]OC(F)F | 46.2
CN(C)C(C=N[O])(Cc1c[nH]nn1)NOC(F)F: CN(C)C(C=N[O-])(Cc1c[nH]nn1)NOC(F)F | 52.5
CN(C)C(=O)c1nnnc(C#Cc2nnc(N[O])s2)c1C#CCl: CN(C)C(=O)c1nnnc(C#Cc2nnc(N[O-])s2)c1C#CCl | 62.0
CN(C)C(=O)c1nnnc(C#Cc2nnc([N]O)s2)c1C#CCl: CN(C)C(=O)c1nnnc(C#Cc2nnc([N-]O)s2)c1C#CCl | 72.0
CN(C)C(C=NO)(CC1=C[N]N=N1)NOC(F)F: CN(C)C(C=NO)(Cc1c[n-]nn1)NOC(F)F | 87.6